Distorted molecules: calculated positions (Å), relaxed positions (Å), forces (eV/Å, ±0.009) and work on the way back, half of force times distance (eV); atoms in the order of the SMILES, hydrogens last

## OC[C@H](CCl)c1cccs1

atom x y z x0 y0 z0 Fx Fy Fz work
O1 0.417 0.877 2.375 0.417 0.877 2.375 0.019 -0.032 0.007 0.000
C2 1.235 0.041 1.585 1.235 0.041 1.585 -0.020 0.045 -0.022 0.000
C3 0.418 -0.791 0.597 0.418 -0.791 0.597 -0.168 0.001 0.035 0.000
C4 1.299 -1.733 -0.213 1.299 -1.733 -0.213 -0.004 -0.009 -0.015 0.000
Cl5 2.083 -2.959 0.825 2.083 -2.959 0.825 -0.010 0.016 -0.008 0.000
C6 -0.368 0.093 -0.328 -0.368 0.093 -0.328 2.803 0.162 -0.299 0.000
C7 -1.659 0.285 -0.464 -1.727 0.228 -0.402 -5.012 -3.636 4.048 0.400
C8 -2.144 1.177 -1.377 -2.144 1.177 -1.377 0.121 1.517 -1.605 0.000
C9 -1.090 1.750 -2.026 -1.090 1.750 -2.026 0.215 0.386 -0.411 0.000
S10 0.407 1.144 -1.456 0.407 1.144 -1.456 0.424 0.312 -0.345 0.000
H11 -0.094 1.435 1.783 -0.094 1.435 1.783 -0.009 0.020 -0.014 0.000
H12 1.760 -0.615 2.274 1.760 -0.615 2.274 -0.001 -0.005 -0.005 0.000
H13 1.981 0.626 1.033 1.981 0.626 1.033 -0.004 -0.008 0.009 0.000
H14 -0.301 -1.383 1.166 -0.301 -1.383 1.166 -0.011 -0.004 -0.001 0.000
H15 2.096 -1.195 -0.721 2.096 -1.195 -0.721 -0.004 0.001 0.001 0.000
H16 0.710 -2.273 -0.948 0.710 -2.273 -0.948 0.004 -0.001 -0.004 0.000
H17 -2.401 -0.337 0.225 -2.401 -0.337 0.225 1.609 1.346 -1.490 0.000
H18 -3.173 1.421 -1.585 -3.173 1.421 -1.585 -0.004 -0.122 0.133 0.000
H19 -1.109 2.492 -2.806 -1.109 2.492 -2.806 0.055 0.009 -0.011 0.000

Sum of the work: 0.400 eV. Energy above the relaxed shape: 0.417 eV

## O=C(O)[C@@H]1COC(=O)[C@@H]1c1ccccc1

atom x y z x0 y0 z0 Fx Fy Fz work
O1 -2.637 0.753 -0.088 -2.534 0.832 -0.162 4.040 -1.259 -5.680 0.368
C2 -1.855 0.365 -1.107 -1.856 0.406 -1.059 -4.236 2.117 5.689 0.182
O3 -1.531 1.025 -2.181 -1.550 1.123 -2.156 -0.846 2.970 -0.319 0.150
C4 -1.260 -0.923 -1.200 -1.245 -0.964 -1.120 0.408 -4.176 0.793 0.120
C5 -1.768 -1.901 -0.032 -1.723 -1.886 -0.006 1.049 0.613 0.489 0.035
O6 -0.740 -2.849 0.235 -0.673 -2.851 0.158 2.175 1.006 -2.327 0.161
C7 0.511 -2.348 -0.510 0.495 -2.384 -0.351 -7.065 -0.041 3.913 0.368
O8 1.441 -2.960 -0.411 1.507 -3.014 -0.318 6.191 -3.896 -0.228 0.299
C9 0.261 -1.029 -0.939 0.287 -0.986 -0.922 -0.008 4.141 -1.518 0.076
C10 0.764 0.076 0.037 0.798 0.072 0.029 -1.585 -7.227 2.436 -0.022
C11 1.242 1.179 -0.365 1.277 1.275 -0.488 3.190 7.683 -7.324 0.875
C12 1.708 2.261 0.321 1.706 2.289 0.360 -0.902 -2.428 4.856 0.062
C13 1.678 2.080 1.767 1.660 2.110 1.737 1.780 5.876 -3.020 0.117
C14 1.258 0.942 2.243 1.194 0.910 2.261 -0.667 -5.044 3.412 0.133
C15 0.911 -0.180 1.377 0.767 -0.104 1.412 -2.247 1.411 2.383 0.257
H16 -1.904 1.938 -2.078 -1.942 1.998 -2.032 0.363 -0.858 -0.275 -0.039
H17 -1.513 -1.328 -2.225 -1.470 -1.397 -2.095 0.326 0.177 1.140 0.075
H18 -2.608 -2.494 -0.347 -2.632 -2.425 -0.253 -0.749 0.371 0.202 0.031
H19 -1.844 -1.341 0.940 -1.865 -1.337 0.923 -0.841 -0.217 -1.318 0.020
H20 0.948 -0.892 -1.772 0.818 -0.910 -1.867 -0.576 0.179 -0.673 0.068
H21 1.385 1.442 -1.468 1.314 1.415 -1.561 -0.751 -1.055 1.009 -0.006
H22 2.008 3.158 -0.074 2.079 3.215 -0.056 0.715 1.672 -1.192 0.062
H23 1.984 3.021 2.347 1.994 2.897 2.398 -0.527 -1.877 -0.379 0.104
H24 1.285 0.806 3.400 1.168 0.759 3.331 -0.317 -0.034 -2.273 0.098
H25 0.273 -0.977 1.785 0.426 -1.041 1.835 1.079 -0.107 0.204 0.091

Sum of the work: 3.685 eV. Energy above the relaxed shape: 3.748 eV

## CC#C/C=C\Cc1cccs1

atom x y z x0 y0 z0 Fx Fy Fz work
C1 -1.336 -0.258 -3.962 -1.336 -0.258 -3.962 0.012 -0.001 0.011 0.000
C2 -1.681 -0.165 -2.547 -1.681 -0.165 -2.547 0.009 -0.001 -0.051 0.000
C3 -1.959 -0.094 -1.373 -1.959 -0.094 -1.373 0.007 0.007 0.073 0.000
C4 -2.298 -0.048 0.012 -2.298 -0.048 0.012 -0.046 -0.006 0.108 0.000
C5 -1.511 0.486 0.959 -1.511 0.486 0.959 -0.786 -0.093 2.397 0.000
C6 -0.174 1.110 0.697 -0.174 1.110 0.697 -0.003 0.017 0.136 0.000
C7 0.954 0.290 1.252 0.954 0.290 1.252 -0.014 -0.010 -0.027 0.000
C8 1.833 0.619 2.245 1.833 0.619 2.245 0.019 0.009 0.018 0.000
C9 2.779 -0.408 2.520 2.779 -0.408 2.520 -0.018 -0.003 -0.017 0.000
C10 2.596 -1.503 1.726 2.596 -1.503 1.726 0.025 -0.023 0.013 0.000
S11 1.278 -1.291 0.652 1.278 -1.291 0.652 -0.005 -0.014 -0.011 0.000
H12 -1.734 -1.174 -4.393 -1.734 -1.174 -4.393 -0.007 -0.010 -0.006 0.000
H13 -1.746 0.585 -4.516 -1.746 0.585 -4.516 -0.002 0.009 0.001 0.000
H14 -0.256 -0.261 -4.095 -0.256 -0.261 -4.095 -0.005 0.005 0.000 0.000
H15 -3.242 -0.491 0.298 -3.242 -0.491 0.298 -0.002 -0.002 -0.008 0.000
H16 -1.874 0.438 2.093 -1.841 0.443 1.989 0.842 0.103 -2.626 0.151
H17 -0.047 1.254 -0.376 -0.047 1.254 -0.376 -0.019 -0.015 -0.014 0.000
H18 -0.128 2.093 1.170 -0.128 2.093 1.170 -0.001 -0.006 -0.010 0.000
H19 1.803 1.569 2.758 1.803 1.569 2.758 -0.001 0.012 0.005 0.000
H20 3.553 -0.337 3.267 3.553 -0.337 3.267 0.009 0.003 0.009 0.000
H21 3.161 -2.420 1.717 3.161 -2.420 1.717 -0.015 0.021 -0.003 0.000

Sum of the work: 0.151 eV. Energy above the relaxed shape: 0.166 eV